## Electron affinities of radicals (calculated, gas phase, 298.15 K, machine-learned potential, ±0.5 kcal/mol)

radical: anion, electron affinity (kcal/mol)
- C#C[C]1CC(F)OC1=O: C#C[C-]1CC(F)OC1=O, 55.2
- [C]#CC1CC(F)OC1=O: [C-]#CC1CC(F)OC1=O, 81.2